Geometry, computed (gas phase, Å, at the energy minimum):

19
C7H9NO2
N 0.403 -1.926 1.147
C 0.449 0.459 1.318
H -1.283 -1.208 -3.712
H -1.716 -2.171 -2.283
O 0.734 1.488 2.152
C 0.640 -0.829 1.843
C -0.039 -1.810 -0.116
H -0.032 -2.140 -2.862
O -0.700 -0.387 -1.977
H 0.842 3.473 2.424
H -0.218 -2.735 -0.643
C -0.943 -1.553 -2.742
H 1.213 2.954 0.765
C -0.254 -0.574 -0.709
C -0.006 0.592 0.021
H 0.996 -0.937 2.858
C 0.565 2.792 1.628
H -0.178 1.546 -0.452
H -0.473 2.968 1.341
SMILES: COc1cncc(OC)c1

16
C5H9FO
C 0.921 0.862 0.874
H 1.555 -0.293 -1.569
C 1.303 -0.993 -0.771
H 1.181 1.614 0.125
H 2.228 -1.261 -0.261
C -0.969 -0.002 -0.535
C -2.098 0.379 0.369
H 0.231 1.310 1.587
H 0.894 -1.893 -1.229
H 0.062 -1.093 0.974
O -2.176 0.300 1.546
C 0.315 -0.363 0.202
H -0.805 0.823 -1.231
H 1.832 0.596 1.409
F -3.143 0.852 -0.350
H -1.330 -0.838 -1.140
SMILES: CC(C)CC(=O)F

20
C9H8N2S
C 1.015 -1.408 -0.852
C -0.382 0.458 -0.141
C 2.067 0.407 0.166
H 3.166 -1.335 -0.504
C 2.203 -0.856 -0.418
C -0.217 -0.770 -0.734
C -2.169 1.523 1.689
H -1.242 -1.755 -2.416
H 2.944 0.925 0.528
S -1.962 1.232 -0.083
H -1.622 -2.496 -0.832
H -3.178 1.913 1.799
C 0.818 2.364 0.877
N 0.481 -2.610 -1.375
N 0.818 3.421 1.352
C 0.829 1.053 0.302
H -1.460 2.258 2.059
H 0.854 -2.963 -2.245
H -2.084 0.589 2.237
C -0.878 -1.953 -1.409
SMILES: CSc1c(C#N)ccc2c1CN2

23
C9H11NO2
N 1.756 -3.853 0.960
C -1.600 1.491 -0.943
C 0.799 -2.945 0.367
H 1.092 1.140 1.088
H 1.768 -3.715 1.962
H 0.259 3.913 -1.463
H 2.687 -3.602 0.652
O -0.432 4.174 -0.851
O 1.936 -1.130 1.408
H 0.811 -3.065 -0.718
H -1.124 -1.858 -1.009
H 0.580 3.432 0.810
C 0.273 0.882 0.429
H -0.209 -3.218 0.688
H -1.164 3.645 0.936
C -1.797 0.157 -1.271
C 1.018 -1.472 0.690
H -2.603 -0.123 -1.935
C -0.365 3.313 0.275
C 0.081 -0.464 0.108
C -0.562 1.863 -0.085
H -2.244 2.256 -1.354
C -0.960 -0.823 -0.745
SMILES: NCC(=O)c1cccc(CO)c1

42
C11H22N2O4S3
H -0.624 1.288 -2.286
H -2.324 1.658 -2.137
H -2.238 -4.208 1.802
H 0.780 3.698 -1.895
C 2.193 5.275 0.145
H -1.928 -3.374 -0.297
C -1.207 -4.045 1.498
C -1.581 0.562 -0.472
C -0.475 -5.311 1.065
C -1.092 3.008 -1.040
H 1.049 -0.303 -1.303
H -0.020 1.883 1.435
S 1.234 -2.092 -0.049
H -0.029 -3.457 -1.436
H -1.549 3.765 -1.677
O 0.134 4.398 1.476
H 2.498 5.498 -0.874
C 0.394 3.369 -0.929
O -0.255 5.861 -0.492
N -1.163 -3.158 0.326
H -0.652 -0.567 1.064
H -1.135 -5.927 0.452
H 1.296 0.708 1.488
O 1.369 -1.963 1.373
H 2.789 4.480 0.580
H -0.674 -3.560 2.317
O 2.385 -2.297 -0.875
H 2.238 6.174 0.756
S 1.521 2.070 -0.393
C -0.328 0.069 0.242
C 0.096 -3.440 -0.355
S 0.490 4.813 0.147
C -1.391 1.605 -1.575
C 0.675 -4.754 0.220
H -2.070 -0.321 -0.885
C 0.550 1.169 0.842
H 0.996 -5.423 -0.573
H -1.552 3.120 -0.056
N 0.445 -0.797 -0.656
H -0.123 -5.914 1.900
H -2.258 0.980 0.278
H 1.538 -4.542 0.850
SMILES: CS(=O)(=O)[C@@H]1CCC[C@@H](NS(=O)(=O)[C@H]2CCCN2)CS1